## Reaction enthalpies from bond strengths (calculated, isolated molecules, 298.15 K, bond dissociation enthalpies in kcal/mol, from a machine-learned potential, ±0.5 kcal/mol)

OB(O)CCOC1CC1 + methane, C -> COCCB(O)O + cyclopropane, C1CC1: ΔH 4.0 kcal/mol
  broken: O-C in OB(O)CCOC1CC1 92.8, C-H in methane, C 104.7
  formed: O-C in COCCB(O)O 84.8, C-H in cyclopropane, C1CC1 108.7

CSCNc1cccc(C)c1 + hydrogen fluoride, F -> Cc1cccc(F)c1 + CSCN: ΔH 9.3 kcal/mol
  broken: C-N in CSCNc1cccc(C)c1 100.2, F-H in hydrogen fluoride, F 136.3
  formed: C-F in Cc1cccc(F)c1 126.6, N-H in CSCN 100.6

NC(=O)C=CCCO + water, O -> hydroxylamine, NO + O=CC=CCCO: ΔH 63.7 kcal/mol
  broken: N-C in NC(=O)C=CCCO 99.0, O-H in water, O 118.6
  formed: N-O in hydroxylamine, NO 63.6, C-H in O=CC=CCCO 90.3

CC(=O)C1COC(Cc2ccccc2)C1 + ammonia, N -> NC1COC(Cc2ccccc2)C1 + acetaldehyde, CC=O: ΔH 13.9 kcal/mol
  broken: C-C in CC(=O)C1COC(Cc2ccccc2)C1 81.7, N-H in ammonia, N 107.2
  formed: C-N in NC1COC(Cc2ccccc2)C1 85.9, C-H in acetaldehyde, CC=O 89.1

BrCCCc1ccncc1 + chlorine, ClCl -> hydrogen chloride, Cl + Clc1cc(CCCBr)ccn1: ΔH -31.0 kcal/mol
  broken: H-C in BrCCCc1ccncc1 107.3, Cl-Cl in chlorine, ClCl 57.8
  formed: H-Cl in hydrogen chloride, Cl 103.0, C-Cl in Clc1cc(CCCBr)ccn1 93.1